Distorted molecules, computed forces (eV/Å, ±0.009) and positions (Å). Atoms in the order of the SMILES, hydrogens last

**CC(=O)CCSCB(O)O**

Energy above the relaxed shape: 0.375 eV

C1: force (-1.774, -1.691, -1.890); at (-0.022, 3.293, -1.087)
C2: force (1.708, 2.078, -0.131); at (-0.117, 1.917, -0.426)
O3: force (-1.574, -1.126, 0.270); at (-1.169, 1.414, -0.210)
C4: force (-0.052, 0.508, 1.372); at (1.211, 1.360, 0.035)
C5: force (-0.346, -1.026, -1.153); at (1.119, -0.035, 0.586)
S6: force (0.448, 0.579, 0.217); at (0.773, -1.136, -0.865)
C7: force (1.787, -0.248, 1.806); at (0.041, -2.552, -0.072)
B8: force (-1.340, 1.233, -0.127); at (-1.342, -2.369, 0.612)
O9: force (-0.266, 0.078, 0.159); at (-1.941, -3.410, 1.245)
O10: force (-0.498, -2.845, 1.289); at (-2.058, -1.193, 0.573)
H11: force (0.537, -0.052, 0.234); at (-1.032, 3.730, -1.138)
H12: force (-0.072, 0.052, 0.637); at (0.294, 3.139, -2.145)
H13: force (1.208, 1.175, 0.952); at (0.680, 3.911, -0.639)
H14: force (-0.382, -0.269, -0.530); at (1.582, 2.037, 0.845)
H15: force (0.380, -0.174, -0.510); at (1.937, 1.473, -0.748)
H16: force (0.350, 0.051, 0.117); at (2.025, -0.376, 1.061)
H17: force (-0.180, 0.307, 0.202); at (0.292, -0.177, 1.268)
H18: force (-0.309, -0.948, -1.104); at (0.011, -3.290, -0.823)
H19: force (-0.811, 0.715, -0.759); at (0.782, -3.019, 0.668)
H20: force (0.152, -0.271, 0.054); at (-1.434, -4.213, 1.190)
H21: force (1.033, 1.875, -1.102); at (-1.626, -0.495, 0.150)

Bond to hydrogen, length, relaxed length, force on H away from its neighbour:
C1–H11 1.102 1.086 -0.524
C1–H12 1.115 1.092 -0.632
C1–H13 1.037 1.087 1.929
C4–H14 1.119 1.094 -0.673
C4–H15 1.074 1.094 0.611
C5–H16 1.078 1.089 0.329
C5–H17 1.081 1.089 0.225
C7–H18 1.053 1.094 1.460
C7–H19 1.147 1.093 -1.305
O9–H20 0.951 0.956 0.307
O10–H21 0.923 0.967 2.405

**C=CCc1cccc(CC(C)C)c1**

Energy above the relaxed shape: 0.545 eV

C1: force (1.702, -0.007, -0.374); at (0.681, 2.700, 2.106)
C2: force (-0.957, -0.224, 0.067); at (2.012, 2.577, 1.901)
C3: force (1.018, -0.267, 1.013); at (2.689, 1.308, 1.440)
C4: force (0.373, 0.394, -1.056); at (1.769, 0.142, 1.217)
C5: force (0.781, 0.743, 1.529); at (1.439, -0.753, 2.211)
C6: force (0.029, -0.394, -0.582); at (0.546, -1.768, 2.032)
C7: force (-1.227, -0.003, -1.912); at (-0.005, -1.949, 0.791)
C8: force (1.818, 0.787, 0.550); at (0.257, -1.077, -0.282)
C9: force (-0.490, 1.197, 1.412); at (-0.369, -1.256, -1.649)
C10: force (-0.060, -1.747, 1.147); at (-1.840, -0.777, -1.675)
C11: force (-2.688, 0.492, -1.969); at (-1.970, 0.677, -1.322)
C12: force (1.717, -1.421, -0.846); at (-2.481, -1.116, -2.991)
C13: force (-2.345, -1.224, -0.005); at (1.248, -0.049, -0.054)
H14: force (-0.274, -0.084, 0.106); at (0.013, 1.887, 1.886)
H15: force (-0.479, 0.210, 0.119); at (0.329, 3.649, 2.451)
H16: force (-0.011, -0.190, -0.036); at (2.649, 3.436, 2.100)
H17: force (-0.638, 0.358, -0.604); at (3.447, 1.008, 2.222)
H18: force (-0.214, 0.069, 0.065); at (3.291, 1.490, 0.542)
H19: force (-0.045, -0.015, -0.035); at (1.894, -0.612, 3.187)
H20: force (-0.113, -0.384, 0.786); at (0.322, -2.472, 2.789)
H21: force (0.272, 0.160, 0.315); at (-0.721, -2.753, 0.585)
H22: force (-0.106, -1.017, -0.627); at (-0.294, -2.288, -1.874)
H23: force (0.365, 0.086, -0.475); at (0.183, -0.664, -2.358)
H24: force (0.384, 0.629, -0.380); at (-2.372, -1.401, -0.905)
H25: force (1.805, -0.396, -0.189); at (-3.097, 0.965, -1.299)
H26: force (-0.127, -0.015, 0.442); at (-1.490, 1.281, -2.111)
H27: force (0.944, 0.419, 1.607); at (-1.606, 0.913, -0.379)
H28: force (-0.259, 0.907, 0.506); at (-2.373, -2.206, -3.252)
H29: force (-0.053, 0.353, -0.218); at (-1.947, -0.618, -3.795)
H30: force (-1.503, 0.376, -0.100); at (-3.491, -0.846, -3.019)
H31: force (0.377, 0.206, -0.254); at (1.404, 0.662, -0.843)

Bond to hydrogen, length, relaxed length, force on H away from its neighbour:
C1–H14 1.075 1.081 0.212
C1–H15 1.069 1.081 0.382
C2–H16 1.088 1.084 -0.163
C3–H17 1.130 1.094 -0.941
C3–H18 1.096 1.093 -0.159
C5–H19 1.086 1.084 -0.052
C6–H20 1.058 1.081 0.842
C7–H21 1.096 1.083 -0.354
C9–H22 1.059 1.092 1.117
C9–H23 1.076 1.093 0.548
C10–H24 1.125 1.094 -0.791
C11–H25 1.163 1.090 -1.850
C11–H26 1.104 1.093 -0.379
C11–H27 1.038 1.089 1.886
C12–H28 1.126 1.090 -1.020
C12–H29 1.086 1.093 0.297
C12–H30 1.046 1.090 1.551
C13–H31 1.073 1.084 0.378